# Calculated enthalpies of isomers (isolated molecules, 298.15 K)

## C13H23ClO (±0.011 eV)

| isomer | enthalpy above the lowest of these (eV) |
| --- | --- |
| CC(C)(C)[C@@]12CCCC[C@]1(Cl)COCC2 | 0.000 |
| CC(C)(C)[C@@]12CCCC[C@@]1(Cl)COCC2 | 0.160 |

## C8H14N2O (±0.009 eV)

| isomer | enthalpy above the lowest of these (eV) |
| --- | --- |
| NC[C@@H]1NC(=O)[C@H]1C1CCC1 | 0.000 |
| NC[C@@H]1NC(=O)[C@@H]1C1CCC1 | 0.047 |

## C4H11BO (±0.013 eV)

| isomer | enthalpy above the lowest of these (eV) |
| --- | --- |
| CC(C)CBO | 0.000 |
| CB(C)CCO | 1.375 |
| COCB(C)C | 1.832 |
| CCBCCO | 1.979 |
| CC(C)BCO | 2.106 |
| CBCCOC | 2.258 |
| CCBCOC | 2.457 |

## C14H27N3O2 (±0.04 eV)

| isomer | enthalpy above the lowest of these (eV) |
| --- | --- |
| CC(=O)N[C@@H]1CCC[C@@H](OC2(N)CCNCC2)CC1 | 0.000 |
| C[C@@H]([C@@H]1CC[C@@H]2CCO[C@@H]21)[C@@H]1N[C@H](NO)CC[C@@H]1N | 1.967 |
| O/N=C/N(C1CCCCC1)[C@@H](O)[C@@H]1CCCNCC1 | 2.094 |